**Calculated bond dissociation enthalpies (gas phase, 298.15 K, ±2 kJ/mol)**

CCCC(=O)OCC:

bond: radicals formed | bond dissociation enthalpy (kJ/mol)
- C-C: ethyl radical, [CH2]C + [CH2]C(=O)OCC | 358
- C-O: CCCC([O])=O + ethyl radical, [CH2]C | 374
- C-C: methyl radical, [CH3] + [CH2]CC(=O)OCC | 375
- C-C: [CH2]OC(=O)CCC + methyl radical, [CH3] | 377
- C-C: [CH2]CC + CCO[C]=O | 391
- C-H: CC[CH]C(=O)OCC + hydrogen atom, [H] | 394
- C-H: C[CH]OC(=O)CCC + hydrogen atom, [H] | 409
- C-H: C[CH]CC(=O)OCC + hydrogen atom, [H] | 415
- C-O: CCC[C]=O + CC[O] | 419
- C-H: [CH2]CCC(=O)OCC + hydrogen atom, [H] | 426
- C-H: [CH2]COC(=O)CCC + hydrogen atom, [H] | 430

CC(C)c1nc(C(=O)O)c[nH]1:

- C-C: methyl radical, [CH3] + C[CH]c1nc(C(=O)O)c[nH]1 | 321
- C-H: C[C](C)c1nc(C(=O)O)c[nH]1 + hydrogen atom, [H] | 358
- N-H: CC(C)C1=NC(C(=O)O)=C[N]1 + hydrogen atom, [H] | 404
- C-H: [CH2]C(C)c1nc(C(=O)O)c[nH]1 + hydrogen atom, [H] | 425
- C-C: isopropyl radical, C[CH]C + O=C(O)c1c[nH][c]n1 | 457
- C-O: CC(C)c1nc([C]=O)c[nH]1 + hydroxyl radical, [OH] | 464
- O-H: CC(C)c1nc(C([O])=O)c[nH]1 + hydrogen atom, [H] | 465
- C-C: CC(C)c1n[c]c[nH]1 + O=[C]O | 475
- C-H: CC(C)c1nc(C(=O)O)[c][nH]1 + hydrogen atom, [H] | 512